## Electron affinities of radicals, computed (gas phase, 298.15 K, machine-learned potential, ±2 kJ/mol)

radical,anion,electron affinity (kJ/mol)
[NH]CC1CNC(=O)C1,[NH-]CC1CNC(=O)C1,115.1
[NH]CC1CC(=O)N(S)C1,[NH-]CC1CC(=O)N(S)C1,128.1
[NH]CC1CC(=O)N(O)C1,[NH-]CC1CC(=O)N(O)C1,129.8
[NH]CC1CC(=O)N(c2ccccc2)C1,[NH-]CC1CC(=O)N(c2ccccc2)C1,133.2
[NH]CC1CC(=O)N(F)C1,[NH-]CC1CC(=O)N(F)C1,143.0
NCC1[CH]C(=O)NC1,NCC1[CH-]C(=O)NC1,161.7
NCC1CC(=O)N([O])C1,NCC1CC(=O)N([O-])C1,165.4
NCN1C[C](C(N)=O)CC1=O,NCN1C[C-](C(N)=O)CC1=O,179.5
NCC1[CH]C(=O)N(S)C1,NCC1[CH-]C(=O)N(S)C1,191.9
NCC1[CH]C(=O)N(c2ccccc2)C1,NCC1[CH-]C(=O)N(c2ccccc2)C1,196.7
NCN1C[C](C(=O)O)CC1=O,NCN1C[C-](C(=O)O)CC1=O,200.8
NCN1CC(C(N)=O)[CH]C1=O,NCN1CC(C(N)=O)[CH-]C1=O,206.2
NCC1[CH]C(=O)N(O)C1,NCC1[CH-]C(=O)N(O)C1,206.2
NCN1CC(C(=O)O)[CH]C1=O,NCN1CC(C(=O)O)[CH-]C1=O,207.6
NCN1CC(C(F)(F)F)[CH]C1=O,NCN1CC(C(F)(F)F)[CH-]C1=O,207.9
NCC1CC(=O)N([S])C1,NCC1CC(=O)N([S-])C1,209.6
NCC1[CH]C(=O)N(F)C1,NCC1[CH-]C(=O)N(F)C1,220.5
NCC1C[N]C(=O)C1,NCC1C[N-]C(=O)C1,256.4
[NH]C(=O)C1CC(=O)N(CN)C1,[NH-]C(=O)C1CC(=O)N(CN)C1,327.3
NCN1CC(C([O])=O)CC1=O,NCN1CC(C(=O)[O-])CC1=O,377.1